Conformers (calculated, gas phase, atoms numbered as in the SMILES, hydrogens last, from a machine-learned potential, ±0.4 kJ/mol)

**C#CC(=O)C(=O)OC(F)(F)F**

conformer,shape,ΔE (kJ/mol)
1,C2-C3-C5-O6 0°; C3-C5-O7-C8 180°; C5-O7-C8-F9 -180°,0.00
2,C2-C3-C5-O6 47°; C3-C5-O7-C8 24°; C5-O7-C8-F9 31°,21.47

**C#CC(=O)C(=O)c1ccco1**

conformer,shape,ΔE (kJ/mol)
1,C2-C3-C5-O6 1°; C3-C5-C7-C8 -1°,0.00
2,C2-C3-C5-O6 41°; C3-C5-C7-C8 -171°,7.95

**C#CCC(=O)C(=O)C#CC**

conformer,shape,ΔE (kJ/mol)
1,C2-C3-C4-O5 0°; C3-C4-C6-O7 1°,0.00
2,C2-C3-C4-O5 -113°; C3-C4-C6-O7 18°,1.30
3,C2-C3-C4-O5 111°; C3-C4-C6-O7 -20°,1.38
4,C2-C3-C4-O5 127°; C3-C4-C6-O7 146°,13.66

**C#CCC(=O)C(=O)C(F)F**

conformer,shape,ΔE (kJ/mol)
1,C2-C3-C4-O5 -120°; C3-C4-C6-O7 28°; C4-C6-C8-F9 -180°,0.00
2,C2-C3-C4-O5 -2°; C3-C4-C6-O7 15°; C4-C6-C8-F9 -174°,0.10
3,C2-C3-C4-O5 104°; C3-C4-C6-O7 -3°; C4-C6-C8-F9 75°,2.62
4,C2-C3-C4-O5 116°; C3-C4-C6-O7 -22°; C4-C6-C8-F9 70°,3.87
5,C2-C3-C4-O5 0°; C3-C4-C6-O7 1°; C4-C6-C8-F9 59°,4.38

**C#CCC(=O)C(=O)CC=C**

conformer,shape,ΔE (kJ/mol)
1,C2-C3-C4-O5 -2°; C3-C4-C6-O7 -7°; C4-C6-C8-C9 -68°; C6-C8-C9-C10 -107°,0.00
2,C2-C3-C4-O5 -1°; C3-C4-C6-O7 -11°; C4-C6-C8-C9 -84°; C6-C8-C9-C10 102°,0.06
3,C2-C3-C4-O5 -1°; C3-C4-C6-O7 2°; C4-C6-C8-C9 175°; C6-C8-C9-C10 -127°,0.07
4,C2-C3-C4-O5 -110°; C3-C4-C6-O7 21°; C4-C6-C8-C9 65°; C6-C8-C9-C10 111°,0.90
5,C2-C3-C4-O5 -112°; C3-C4-C6-O7 20°; C4-C6-C8-C9 -175°; C6-C8-C9-C10 128°,0.92

**C#CCC(=O)C(=O)CN**

conformer,shape,ΔE (kJ/mol)
1,C2-C3-C4-O5 0°; C3-C4-C6-O7 0°; C4-C6-C8-N9 180°; C6-C8-N9-H15 57°,0.00
2,C2-C3-C4-O5 -113°; C3-C4-C6-O7 24°; C4-C6-C8-N9 -178°; C6-C8-N9-H15 -56°,0.39
3,C2-C3-C4-O5 -1°; C3-C4-C6-O7 3°; C4-C6-C8-N9 168°; C6-C8-N9-H15 157°,2.39
4,C2-C3-C4-O5 -110°; C3-C4-C6-O7 16°; C4-C6-C8-N9 -167°; C6-C8-N9-H15 -36°,3.35